# Isomers of C5H9NO, calculated (isolated molecules, 298.15 K, ±0.7 kJ/mol)

isomer: ΔH relative to the lowest isomer listed (kJ/mol)
- CC[C@H]1N[C@@H]1C=O: 0
- CC[C@H]1N[C@H]1C=O: 7